Calculated reaction thermochemistry (gas phase, 298.15 K, ±0.7 kcal/mol):

{"reaction": "CC(C)C(O)C(=O)OC[N+](=O)[O-] + ClCl = CC(C)(Cl)C(O)C(=O)OC[N+](=O)[O-] + Cl", "type": "chlorination of a saturated carbon", "delta_h_kcal_per_mol": -30.1, "delta_g_kcal_per_mol": -28.8, "log10_k": 21.1}
{"reaction": "CC(C)C(O)C(=O)OC[N+](=O)[O-] = CC(C)=CC(=O)OC[N+](=O)[O-] + O", "type": "loss of water", "delta_h_kcal_per_mol": 6.4, "delta_g_kcal_per_mol": -5.7, "log10_k": 4.2}
{"reaction": "CC(C)C(O)C(=O)OC[N+](=O)[O-] = CC(C)C(=O)C(=O)OC[N+](=O)[O-] + [H][H]", "type": "loss of hydrogen from the alcohol", "delta_h_kcal_per_mol": 22.4, "delta_g_kcal_per_mol": 13.2, "log10_k": -9.7}
{"reaction": "CC(C)C(O)C(=O)OC[N+](=O)[O-] + ClCl = CC(C)C(O)(Cl)C(=O)OC[N+](=O)[O-] + Cl", "type": "chlorination of a saturated carbon", "delta_h_kcal_per_mol": -31.2, "delta_g_kcal_per_mol": -30.1, "log10_k": 22.1}